# Computed deprotonation enthalpies (isolated molecules, 298.15 K, ±0.6 kcal/mol)

## CC(=O)Oc1nc2ccc(CO)cc2[nH]1

{"ion_formed": "CC(=O)Oc1nc2ccc(CO)cc2[n-]1", "atom": "N", "deprotonation_enthalpy_kcal_per_mol": 329.0}
{"ion_formed": "[CH2-]C(=O)Oc1nc2ccc(CO)cc2[nH]1", "atom": "C", "deprotonation_enthalpy_kcal_per_mol": 344.8}
{"ion_formed": "CC(=O)Oc1nc2ccc(C[O-])cc2[nH]1", "atom": "O", "deprotonation_enthalpy_kcal_per_mol": 367.4}

## CC(=O)Oc1nc2ccc(Cl)cc2[nH]1

{"ion_formed": "CC(=O)Oc1nc2ccc(Cl)cc2[n-]1", "atom": "N", "deprotonation_enthalpy_kcal_per_mol": 327.3}
{"ion_formed": "[CH2-]C(=O)Oc1nc2ccc(Cl)cc2[nH]1", "atom": "C", "deprotonation_enthalpy_kcal_per_mol": 343.6}

## CC(=O)Oc1nc2ccc(F)cc2[nH]1

{"ion_formed": "CC(=O)Oc1nc2ccc(F)cc2[n-]1", "atom": "N", "deprotonation_enthalpy_kcal_per_mol": 329.0}
{"ion_formed": "[CH2-]C(=O)Oc1nc2ccc(F)cc2[nH]1", "atom": "C", "deprotonation_enthalpy_kcal_per_mol": 344.9}

## CC(=O)Oc1nc2ccc(N)cc2[nH]1

{"ion_formed": "CC(=O)Oc1nc2ccc(N)cc2[n-]1", "atom": "N", "deprotonation_enthalpy_kcal_per_mol": 334.2}
{"ion_formed": "[CH2-]C(=O)Oc1nc2ccc(N)cc2[nH]1", "atom": "C", "deprotonation_enthalpy_kcal_per_mol": 348.9}
{"ion_formed": "CC(=O)Oc1nc2ccc([NH-])cc2[nH]1", "atom": "N", "deprotonation_enthalpy_kcal_per_mol": 363.8}

## CC(=O)Oc1nc2ccc(S(C)(=O)=O)cc2[nH]1

{"ion_formed": "CC(=O)Oc1nc2ccc(S(C)(=O)=O)cc2[n-]1", "atom": "N", "deprotonation_enthalpy_kcal_per_mol": 321.7}
{"ion_formed": "[CH2-]C(=O)Oc1nc2ccc(S(C)(=O)=O)cc2[nH]1", "atom": "C", "deprotonation_enthalpy_kcal_per_mol": 339.0}
{"ion_formed": "[CH2-]S(=O)(=O)c1ccc2nc(OC(C)=O)[nH]c2c1", "atom": "C", "deprotonation_enthalpy_kcal_per_mol": 363.8}

## CC(=O)c1ccc2nc(C(=O)O)[nH]c2c1

{"ion_formed": "CC(=O)c1ccc2nc(C(=O)O)[n-]c2c1", "atom": "N", "deprotonation_enthalpy_kcal_per_mol": 322.3}
{"ion_formed": "CC(=O)c1ccc2nc(C(=O)[O-])[nH]c2c1", "atom": "O", "deprotonation_enthalpy_kcal_per_mol": 328.2}
{"ion_formed": "[CH2-]C(=O)c1ccc2nc(C(=O)O)[nH]c2c1", "atom": "C", "deprotonation_enthalpy_kcal_per_mol": 353.8}

## CC(=O)c1ccc2nc(C(C)=O)[nH]c2c1

{"ion_formed": "CC(=O)c1ccc2nc(C(C)=O)[n-]c2c1", "atom": "N", "deprotonation_enthalpy_kcal_per_mol": 330.1}
{"ion_formed": "[CH2-]C(=O)c1nc2ccc(C(C)=O)cc2[nH]1", "atom": "C", "deprotonation_enthalpy_kcal_per_mol": 347.1}
{"ion_formed": "[CH2-]C(=O)c1ccc2nc(C(C)=O)[nH]c2c1", "atom": "C", "deprotonation_enthalpy_kcal_per_mol": 357.0}

## CC(=O)c1ccc2nc(C(C)C)[nH]c2c1

{"ion_formed": "CC(=O)c1ccc2nc(C(C)C)[n-]c2c1", "atom": "N", "deprotonation_enthalpy_kcal_per_mol": 332.9}
{"ion_formed": "[CH2-]C(=O)c1ccc2nc(C(C)C)[nH]c2c1", "atom": "C", "deprotonation_enthalpy_kcal_per_mol": 363.4}